# Geometry and vibrations, computed (gas phase, Å, at the energy minimum)

## C=CC1(OC)CCCCC1, C9H16O

Frequencies (harmonic, cm-1): 86, 119, 136, 184, 202, 247, 297, 309, 321, 392, 428, 458, 494, 522, 575, 686, 713, 791, 841, 864, 926, 942, 945, 953, 962, 1027, 1038, 1054, 1093, 1102, 1122, 1161, 1180, 1184, 1190, 1227, 1267, 1285, 1306, 1311, 1330, 1367, 1375, 1390, 1391, 1403, 1456, 1474, 1478, 1488, 1491, 1496, 1505, 1511, 1524, 1689, 3008, 3013, 3031, 3036, 3036, 3045, 3069, 3074, 3080, 3082, 3086, 3096, 3132, 3140, 3155, 3239
Zero-point energy: 148.1 kcal/mol
Entropy at 298.15 K (vibrations below 60 cm^-1 counted as 60): 407.2 J/(mol K)
Rotational constants (GHz): 1.896, 1.079, 0.995

26
C9H16O
C 1.8063 -0.3858 2.3126
C 1.7963 -0.3503 0.9814
C 0.6022 -0.1227 0.0924
O 0.5434 -1.1855 -0.8706
C 0.2505 -2.4611 -0.3411
C -0.7138 0.0142 0.8567
C -1.8828 0.2792 -0.0856
C -1.6371 1.5347 -0.9152
C -0.3269 1.4258 -1.6865
C 0.8391 1.1335 -0.7482
H 0.9064 -0.2564 2.8972
H 2.7276 -0.5415 2.8555
H 2.7244 -0.4907 0.4360
H 0.8897 -2.7039 0.5110
H 0.4338 -3.1758 -1.1387
H -0.7946 -2.5417 -0.0307
H -0.6118 0.8530 1.5501
H -0.8953 -0.8733 1.4646
H -2.8030 0.3777 0.4922
H -2.0111 -0.5749 -0.7546
H -2.4678 1.7036 -1.6018
H -1.5946 2.4013 -0.2474
H -0.4035 0.6212 -2.4191
H -0.1305 2.3481 -2.2351
H 0.9887 1.9727 -0.0640
H 1.7643 0.9985 -1.3111

## Cc1cc(C#N)on1, C5H4N2O

Frequencies (harmonic, cm-1): 121, 129, 149, 288, 330, 467, 525, 542, 645, 676, 712, 830, 947, 982, 1021, 1048, 1071, 1150, 1282, 1409, 1449, 1492, 1494, 1523, 1632, 2295, 3058, 3129, 3159, 3284
Zero-point energy: 52.7 kcal/mol
Entropy at 298.15 K (vibrations below 60 cm^-1 counted as 60): 347.0 J/(mol K)
Rotational constants (GHz): 7.537, 1.294, 1.112

12
C5H4N2O
C -1.2129 -0.0435 -1.7349
C -0.2887 0.2301 -0.6012
C 0.0198 -0.6016 0.5124
C 0.9082 0.1379 1.2181
C 1.6023 -0.1212 2.4315
N 2.1562 -0.3563 3.4201
O 1.1384 1.3167 0.6128
N 0.3700 1.3613 -0.5428
H -0.8949 -0.9309 -2.2790
H -1.2207 0.8039 -2.4140
H -2.2238 -0.2154 -1.3702
H -0.3539 -1.5809 0.7472

## COc1ccc(C[C@H](Cl)C(F)F)cc1, C10H11ClF2O

Frequencies (harmonic, cm-1): 31, 50, 71, 89, 104, 155, 181, 211, 259, 278, 336, 365, 376, 408, 426, 440, 511, 526, 572, 630, 646, 718, 745, 787, 828, 836, 857, 942, 958, 982, 1003, 1032, 1082, 1093, 1114, 1134, 1153, 1183, 1200, 1213, 1222, 1235, 1263, 1289, 1296, 1338, 1357, 1376, 1387, 1444, 1457, 1480, 1483, 1507, 1518, 1557, 1629, 1665, 3022, 3057, 3091, 3105, 3108, 3125, 3160, 3180, 3188, 3207, 3221
Zero-point energy: 122.2 kcal/mol
Entropy at 298.15 K (vibrations below 60 cm^-1 counted as 60): 485.0 J/(mol K)
Rotational constants (GHz): 1.122, 0.312, 0.280

25
C10H11ClF2O
C 0.2040 -2.0517 -3.7448
O -0.5274 -0.9489 -3.2456
C -0.1449 -0.4529 -2.0399
C 0.9056 -0.9559 -1.2785
C 1.2136 -0.3618 -0.0555
C 0.4918 0.7225 0.4289
C 0.8109 1.3420 1.7636
C 0.1137 0.6889 2.9561
Cl 0.7072 -0.9712 3.2293
C -1.3905 0.6170 2.7951
F -1.8559 1.8764 2.5617
F -1.9673 0.1917 3.9412
C -0.5561 1.2168 -0.3552
C -0.8750 0.6411 -1.5726
H -0.2344 -2.2896 -4.7079
H 1.2573 -1.7993 -3.8768
H 0.1183 -2.9145 -3.0821
H 1.4885 -1.7977 -1.6178
H 2.0336 -0.7593 0.5270
H 0.5147 2.3917 1.7619
H 1.8833 1.3059 1.9528
H 0.3241 1.2441 3.8680
H -1.7074 -0.0288 1.9787
H -1.1278 2.0670 -0.0061
H -1.6800 1.0266 -2.1814